Computed bond lengths and angles (gas phase, atoms numbered as in the SMILES, hydrogens last):

C[C@H](Oc1nnc(C#N)n1C(=O)c1nnno1)C(C)(C)C

| bond | length (Å) |
| --- | --- |
| C1-C2 | 1.511 |
| C2-O3 | 1.475 |
| O3-C4 | 1.308 |
| C4:N5 | 1.299 |
| N5:N6 | 1.388 |
| N6:C7 | 1.298 |
| C7-C8 | 1.422 |
| C8#N9 | 1.157 |
| C7:N10 | 1.395 |
| N10-C11 | 1.401 |
| C11=O12 | 1.195 |
| C11-C13 | 1.498 |
| C13:N14 | 1.291 |
| N14:N15 | 1.384 |
| N15:N16 | 1.242 |
| N16:O17 | 1.438 |
| C2-C18 | 1.531 |
| C18-C19 | 1.529 |
| C18-C20 | 1.530 |
| C18-C21 | 1.527 |
| N10:C4 | 1.389 |
| O17:C13 | 1.317 |
| C1-H22 | 1.088 |
| C1-H23 | 1.088 |
| C1-H24 | 1.088 |
| C2-H25 | 1.089 |
| C19-H26 | 1.090 |
| C19-H27 | 1.091 |
| C19-H28 | 1.090 |
| C20-H29 | 1.090 |
| C20-H30 | 1.089 |
| C20-H31 | 1.091 |
| C21-H32 | 1.090 |
| C21-H33 | 1.089 |
| C21-H34 | 1.090 |

| angle | value (degrees) |
| --- | --- |
| C1-C2-O3 | 105.2 |
| C1-C2-C18 | 117.0 |
| O3-C2-C18 | 107.9 |
| C2-O3-C4 | 117.3 |
| O3-C4-N5 | 129.8 |
| O3-C4-N10 | 118.9 |
| N5-C4-N10 | 111.3 |
| C4-N5-N6 | 107.1 |
| N5-N6-C7 | 108.1 |
| N6-C7-C8 | 124.5 |
| N6-C7-N10 | 110.6 |
| C8-C7-N10 | 124.9 |
| C7-C8-N9 | 177.9 |
| C7-N10-C11 | 127.2 |

C[C@H](Oc1nnc(S)s1)S(C)(=O)=O

| bond | length (Å) |
| --- | --- |
| C1-C2 | 1.508 |
| C2-O3 | 1.432 |
| O3-C4 | 1.335 |
| C4:N5 | 1.291 |
| N5:N6 | 1.380 |
| N6:C7 | 1.296 |
| C7-S8 | 1.745 |
| C7:S9 | 1.738 |
| C2-S10 | 1.810 |
| S10-C11 | 1.763 |
| S10=O12 | 1.434 |
| S10=O13 | 1.432 |
| S9:C4 | 1.734 |
| C1-H14 | 1.087 |
| C1-H15 | 1.087 |
| C1-H16 | 1.087 |
| C2-H17 | 1.088 |
| S8-H18 | 1.339 |
| C11-H19 | 1.088 |
| C11-H20 | 1.086 |
| C11-H21 | 1.086 |

| angle | value (degrees) |
| --- | --- |
| C1-C2-O3 | 108.3 |
| C1-C2-S10 | 108.4 |
| O3-C2-S10 | 109.3 |
| C2-O3-C4 | 116.8 |
| O3-C4-N5 | 126.5 |
| O3-C4-S9 | 118.0 |
| N5-C4-S9 | 115.6 |
| C4-N5-N6 | 111.8 |
| N5-N6-C7 | 112.3 |
| N6-C7-S8 | 124.5 |
| N6-C7-S9 | 114.9 |
| S8-C7-S9 | 120.6 |
| C7-S9-C4 | 85.3 |
| C2-S10-C11 | 104.9 |

C[C@H](Oc1nnco1)C(N)=O

| bond | length (Å) |
| --- | --- |
| C1-C2 | 1.502 |
| C2-O3 | 1.458 |
| O3-C4 | 1.309 |
| C4:N5 | 1.293 |
| N5:N6 | 1.407 |
| N6:C7 | 1.281 |
| C7:O8 | 1.364 |
| C2-C9 | 1.536 |
| C9-N10 | 1.351 |
| C9=O11 | 1.215 |
| O8:C4 | 1.343 |
| C1-H12 | 1.086 |
| C1-H13 | 1.088 |
| C1-H14 | 1.087 |
| C2-H15 | 1.090 |
| C7-H16 | 1.074 |
| N10-H17 | 1.004 |
| N10-H18 | 1.008 |

| angle | value (degrees) |
| --- | --- |
| C1-C2-O3 | 106.5 |
| C1-C2-C9 | 111.8 |
| O3-C2-C9 | 108.7 |
| C2-O3-C4 | 116.0 |
| O3-C4-N5 | 130.4 |
| O3-C4-O8 | 115.4 |
| N5-C4-O8 | 114.2 |
| C4-N5-N6 | 105.1 |
| N5-N6-C7 | 105.8 |
| N6-C7-O8 | 113.6 |
| C7-O8-C4 | 101.3 |
| C2-C9-N10 | 114.4 |
| C2-C9-O11 | 121.4 |
| N10-C9-O11 | 124.2 |

C[C@H](Oc1nnno1)[C@H](N)CO[C@H]1CCC[C@H](N(C)C)C1

| bond | length (Å) |
| --- | --- |
| C1-C2 | 1.512 |
| C2-O3 | 1.466 |
| O3-C4 | 1.303 |
| C4:N5 | 1.307 |
| N5:N6 | 1.364 |
| N6:N7 | 1.245 |
| N7:O8 | 1.455 |
| C2-C9 | 1.522 |
| C9-N10 | 1.458 |
| C9-C11 | 1.517 |
| C11-O12 | 1.407 |
| O12-C13 | 1.426 |
| C13-C14 | 1.516 |
| C14-C15 | 1.527 |
| C15-C16 | 1.525 |
| C16-C17 | 1.530 |
| C17-N18 | 1.468 |
| N18-C19 | 1.454 |
| N18-C20 | 1.454 |
| C17-C21 | 1.531 |
| O8:C4 | 1.320 |
| C21-C13 | 1.524 |
| C1-H22 | 1.089 |
| C1-H23 | 1.088 |
| C1-H24 | 1.087 |
| C2-H25 | 1.087 |
| C9-H26 | 1.096 |
| N10-H27 | 1.012 |
| N10-H28 | 1.012 |
| C11-H29 | 1.094 |
| C11-H30 | 1.097 |
| C13-H31 | 1.096 |
| C14-H32 | 1.094 |
| C14-H33 | 1.090 |
| C15-H34 | 1.092 |
| C15-H35 | 1.090 |
| C16-H36 | 1.089 |
| C16-H37 | 1.093 |
| C17-H38 | 1.105 |
| C19-H39 | 1.102 |
| C19-H40 | 1.087 |
| C19-H41 | 1.088 |
| C20-H42 | 1.102 |
| C20-H43 | 1.088 |
| C20-H44 | 1.088 |
| C21-H45 | 1.093 |
| C21-H46 | 1.089 |

| angle | value (degrees) |
| --- | --- |
| C1-C2-O3 | 109.6 |
| C1-C2-C9 | 115.1 |
| O3-C2-C9 | 103.6 |
| C2-O3-C4 | 118.1 |
| O3-C4-N5 | 124.3 |
| O3-C4-O8 | 121.5 |
| N5-C4-O8 | 114.2 |
| C4-N5-N6 | 103.2 |
| N5-N6-N7 | 113.8 |
| N6-N7-O8 | 106.1 |
| N7-O8-C4 | 102.7 |
| C2-C9-N10 | 110.0 |
| C2-C9-C11 | 110.6 |
| N10-C9-C11 | 108.3 |